# Electron affinities of radicals, computed (isolated molecules, 298.15 K, ±0.02 eV)

| radical | anion | electron affinity (eV) |
| --- | --- | --- |
| [NH]C(=O)C(N)C(=O)OCC(F)(F)F | [NH-]C(=O)C(N)C(=O)OCC(F)(F)F | 3.519 |
| N[C](C(N)=O)C(=O)OCC(F)(F)F | NC(=O)[C-](N)C(=O)OCC(F)(F)F | 2.028 |
| [NH]C(C(N)=O)C(=O)OCC(F)(F)F | [NH-]C(C(N)=O)C(=O)OCC(F)(F)F | 2.119 |
| CN(C)COC(=O)c1cccc([O])c1 | CN(C)COC(=O)c1cccc([O-])c1 | 2.583 |